## Calculated conformers (gas phase, atoms numbered as in the SMILES, hydrogens last, ±0.4 kJ/mol)

### CC(C)(C)N1CCC(Cc2ccccc2)CC1

| conformer | shape | energy above the lowest (kJ/mol) |
| --- | --- | --- |
| 1 | C1-C2-N5-C6 174°; C7-C8-C9-C10 173°; C8-C9-C10-C11 104°; C2 on N5 equatorial; C9 on C8 equatorial | 0.00 |
| 2 | C1-C2-N5-C6 -63°; C7-C8-C9-C10 -62°; C8-C9-C10-C11 -90°; C2 on N5 equatorial; C9 on C8 equatorial | 3.87 |
| 3 | C1-C2-N5-C6 -62°; C7-C8-C9-C10 61°; C8-C9-C10-C11 -105°; C2 on N5 equatorial; C9 on C8 axial | 6.98 |

### CC(C)(C)N1CCC(F)CC1

| conformer | shape | energy above the lowest (kJ/mol) |
| --- | --- | --- |
| 1 | C1-C2-N5-C6 -59°; C2 on N5 equatorial; F9 on C8 axial | 0.00 |
| 2 | C1-C2-N5-C6 -72°; C2 on N5 axial; F9 on C8 equatorial | 18.16 |
| 3 | C1-C2-N5-C6 48° | 22.76 |
| 4 | C1-C2-N5-C6 178° | 27.09 |

### CC(C)(C)N1CCC(N)CC1

| conformer | shape | energy above the lowest (kJ/mol) |
| --- | --- | --- |
| 1 | C1-C2-N5-C6 175°; C7-C8-N9-H26 -60°; C2 on N5 equatorial; N9 on C8 equatorial | 0.00 |
| 2 | C1-C2-N5-C6 -59°; C7-C8-N9-H26 62°; C2 on N5 equatorial; N9 on C8 axial | 3.15 |
| 3 | C1-C2-N5-C6 63°; C7-C8-N9-H26 179°; C2 on N5 equatorial; N9 on C8 axial | 5.68 |
| 4 | C1-C2-N5-C6 -175°; C7-C8-N9-H26 -177° | 20.10 |
| 5 | C1-C2-N5-C6 176°; C7-C8-N9-H26 172° | 22.83 |